## Computed conformers (isolated molecules, atoms numbered as in the SMILES, hydrogens last, ±0.4 kJ/mol)

### O=C(CCCl)OCCCO

conformer,shape,ΔE (kJ/mol)
1,O1-C2-C3-C4 -62°; C2-C3-C4-Cl5 -64°; O1-C2-O6-C7 6°; C2-O6-C7-C8 160°; O6-C7-C8-C9 -55°,0.0
2,O1-C2-C3-C4 -2°; C2-C3-C4-Cl5 -180°; O1-C2-O6-C7 0°; C2-O6-C7-C8 -83°; O6-C7-C8-C9 -63°,0.6
3,O1-C2-C3-C4 60°; C2-C3-C4-Cl5 65°; O1-C2-O6-C7 -1°; C2-O6-C7-C8 -175°; O6-C7-C8-C9 64°,1.1
4,O1-C2-C3-C4 40°; C2-C3-C4-Cl5 68°; O1-C2-O6-C7 -2°; C2-O6-C7-C8 -81°; O6-C7-C8-C9 179°,2.8
5,O1-C2-C3-C4 2°; C2-C3-C4-Cl5 -179°; O1-C2-O6-C7 1°; C2-O6-C7-C8 81°; O6-C7-C8-C9 50°,3.2

### O=C(CCCl)OCc1ccco1

conformer,shape,ΔE (kJ/mol)
1,O1-C2-C3-C4 6°; C2-C3-C4-Cl5 -179°; O1-C2-O6-C7 3°; C2-O6-C7-C8 81°; O6-C7-C8-C9 -91°,0.0
2,O1-C2-C3-C4 -38°; C2-C3-C4-Cl5 -68°; O1-C2-O6-C7 -1°; C2-O6-C7-C8 -82°; O6-C7-C8-C9 94°,0.4
3,O1-C2-C3-C4 -28°; C2-C3-C4-Cl5 -70°; O1-C2-O6-C7 1°; C2-O6-C7-C8 82°; O6-C7-C8-C9 -90°,0.9
4,O1-C2-C3-C4 -29°; C2-C3-C4-Cl5 -70°; O1-C2-O6-C7 -1°; C2-O6-C7-C8 -177°; O6-C7-C8-C9 -107°,3.0
5,O1-C2-C3-C4 8°; C2-C3-C4-Cl5 -180°; O1-C2-O6-C7 -2°; C2-O6-C7-C8 -173°; O6-C7-C8-C9 -109°,3.2

### O=C(CCF)OC[N+](=O)[O-]

conformer,shape,ΔE (kJ/mol)
1,O1-C2-C3-C4 -27°; C2-C3-C4-F5 -70°; O1-C2-O6-C7 -6°; C2-O6-C7-N8 -79°; O6-C7-N8-O9 6°,0.0
2,O1-C2-C3-C4 -4°; C2-C3-C4-F5 180°; O1-C2-O6-C7 -7°; C2-O6-C7-N8 -79°; O6-C7-N8-O9 -174°,1.7
3,O1-C2-C3-C4 -136°; C2-C3-C4-F5 60°; O1-C2-O6-C7 -4°; C2-O6-C7-N8 -79°; O6-C7-N8-O9 -177°,2.5
4,O1-C2-C3-C4 -108°; C2-C3-C4-F5 67°; O1-C2-O6-C7 8°; C2-O6-C7-N8 81°; O6-C7-N8-O9 176°,6.5

### O=C(CCF)OCc1ccc(Cl)cc1

conformer,shape,ΔE (kJ/mol)
1,O1-C2-C3-C4 39°; C2-C3-C4-F5 68°; O1-C2-O6-C7 1°; C2-O6-C7-C8 86°; O6-C7-C8-C9 85°,0.0
2,O1-C2-C3-C4 -6°; C2-C3-C4-F5 179°; O1-C2-O6-C7 -3°; C2-O6-C7-C8 -84°; O6-C7-C8-C9 100°,0.5
3,O1-C2-C3-C4 27°; C2-C3-C4-F5 70°; O1-C2-O6-C7 -2°; C2-O6-C7-C8 -88°; O6-C7-C8-C9 -86°,1.0
4,O1-C2-C3-C4 41°; C2-C3-C4-F5 68°; O1-C2-O6-C7 0°; C2-O6-C7-C8 -178°; O6-C7-C8-C9 -102°,3.4
5,O1-C2-C3-C4 1°; C2-C3-C4-F5 -180°; O1-C2-O6-C7 0°; C2-O6-C7-C8 179°; O6-C7-C8-C9 89°,4.1

### O=C(CCO)OCBr

conformer,shape,ΔE (kJ/mol)
1,O1-C2-C3-C4 2°; C2-C3-C4-O5 -63°; C3-C4-O5-H13 69°; O1-C2-O6-C7 -3°; C2-O6-C7-Br8 -85°; hydrogen bond O5-H···O1 2.23 Å,0.0
2,O1-C2-C3-C4 33°; C2-C3-C4-O5 70°; C3-C4-O5-H13 -162°; O1-C2-O6-C7 3°; C2-O6-C7-Br8 85°,8.5
3,O1-C2-C3-C4 -11°; C2-C3-C4-O5 64°; C3-C4-O5-H13 -66°; O1-C2-O6-C7 -1°; C2-O6-C7-Br8 177°; hydrogen bond O5-H···O1 2.16 Å,8.7
4,O1-C2-C3-C4 -7°; C2-C3-C4-O5 -180°; C3-C4-O5-H13 -179°; O1-C2-O6-C7 -5°; C2-O6-C7-Br8 -85°,10.0
5,O1-C2-C3-C4 29°; C2-C3-C4-O5 71°; C3-C4-O5-H13 -160°; O1-C2-O6-C7 -2°; C2-O6-C7-Br8 -86°,10.9

### O=C(CCO)OCC(F)F

conformer,shape,ΔE (kJ/mol)
1,O1-C2-C3-C4 9°; C2-C3-C4-O5 -64°; C3-C4-O5-H15 66°; O1-C2-O6-C7 0°; C2-O6-C7-C8 -175°; hydrogen bond O5-H···O1 2.17 Å,0.0
2,O1-C2-C3-C4 -37°; C2-C3-C4-O5 -68°; C3-C4-O5-H15 166°; O1-C2-O6-C7 -1°; C2-O6-C7-C8 80°,7.3
3,O1-C2-C3-C4 -1°; C2-C3-C4-O5 178°; C3-C4-O5-H15 -180°; O1-C2-O6-C7 0°; C2-O6-C7-C8 177°,10.4
4,O1-C2-C3-C4 -133°; C2-C3-C4-O5 -76°; C3-C4-O5-H15 60°; O1-C2-O6-C7 1°; C2-O6-C7-C8 179°,11.3
5,O1-C2-C3-C4 5°; C2-C3-C4-O5 177°; C3-C4-O5-H15 73°; O1-C2-O6-C7 2°; C2-O6-C7-C8 -79°,11.6